Computed reaction enthalpies from bond strengths (gas phase, 298.15 K, bond dissociation enthalpies in kcal/mol, ±0.5 kcal/mol)

C=CCC(C)CC(C)=O + hydrogen peroxide, OO -> methanol, CO + C=CCC(C)CC(=O)O
Broken: C-C in C=CCC(C)CC(C)=O 84.4, O-O in hydrogen peroxide, OO 50.1
Formed: C-O in methanol, CO 91.8, C-O in C=CCC(C)CC(=O)O 109.4
ΔH = 134.5 - 201.2 = -66.7 kcal/mol